**Conformers (computed, isolated molecules, atoms numbered as in the SMILES, hydrogens last, ±0.1 kcal/mol)**

C#CCOCNC(C)=O:

| conformer | shape | energy above the lowest (kcal/mol) |
| --- | --- | --- |
| 1 | C2-C3-O4-C5 178°; C3-O4-C5-N6 71°; O4-C5-N6-C7 -100°; C5-N6-C7-C8 180° | 0.00 |
| 2 | C2-C3-O4-C5 58°; C3-O4-C5-N6 59°; O4-C5-N6-C7 71°; C5-N6-C7-C8 10° | 0.47 |
| 3 | C2-C3-O4-C5 -67°; C3-O4-C5-N6 -173°; O4-C5-N6-C7 86°; C5-N6-C7-C8 -172° | 0.79 |
| 4 | C2-C3-O4-C5 -77°; C3-O4-C5-N6 70°; O4-C5-N6-C7 65°; C5-N6-C7-C8 18° | 1.64 |
| 5 | C2-C3-O4-C5 -176°; C3-O4-C5-N6 -66°; O4-C5-N6-C7 -71°; C5-N6-C7-C8 -9° | 2.34 |

NCc1c(F)cnc2c(/C=N\O)nc(C(=O)Nc3cn[nH]n3)cc12:

| conformer | shape | energy above the lowest (kcal/mol) |
| --- | --- | --- |
| 1 | H25-N1-C2-C3 -60°; N1-C2-C3-C4 100°; C8-C9-C10-N11 176°; C10-N11-O12-H31 0°; N13-C14-C15-O16 174°; hydrogen bond O12-H···N13 1.75 Å | 0.00 |
| 2 | H25-N1-C2-C3 69°; N1-C2-C3-C4 -111°; C8-C9-C10-N11 -174°; C10-N11-O12-H31 179°; N13-C14-C15-O16 -179° | 0.60 |
| 3 | H25-N1-C2-C3 -174°; N1-C2-C3-C4 98°; C8-C9-C10-N11 170°; C10-N11-O12-H31 -178°; N13-C14-C15-O16 -178° | 1.05 |
| 4 | H25-N1-C2-C3 -175°; N1-C2-C3-C4 -111°; C8-C9-C10-N11 -69°; C10-N11-O12-H31 180°; N13-C14-C15-O16 -180° | 1.63 |
| 5 | H25-N1-C2-C3 172°; N1-C2-C3-C4 112°; C8-C9-C10-N11 -11°; C10-N11-O12-H31 8°; N13-C14-C15-O16 179°; hydrogen bond O12-H···N7 1.67 Å | 2.35 |

CC(=O)N[C@@H]1[C@@H](NO)[C@]1(OCc1cnccn1)OC(F)(F)F:

| conformer | shape | energy above the lowest (kcal/mol) |
| --- | --- | --- |
| 1 | C1-C2-N4-C5 179°; C2-N4-C5-C6 -50°; C5-C6-N7-O8 13°; C6-N7-O8-H30 107°; C6-C9-O10-C11 -72°; hydrogen bond O8-H···N17 1.92 Å | 0.00 |
| 2 | C1-C2-N4-C5 -168°; C2-N4-C5-C6 -144°; C5-C6-N7-O8 149°; C6-N7-O8-H30 125°; C6-C9-O10-C11 154° | 2.85 |
| 3 | C1-C2-N4-C5 -175°; C2-N4-C5-C6 -74°; C5-C6-N7-O8 -76°; C6-N7-O8-H30 31°; C6-C9-O10-C11 -86°; hydrogen bond O8-H···O3 2.00 Å | 3.48 |
| 4 | C1-C2-N4-C5 -178°; C2-N4-C5-C6 -63°; C5-C6-N7-O8 159°; C6-N7-O8-H30 -112°; C6-C9-O10-C11 118° | 4.70 |
| 5 | C1-C2-N4-C5 -4°; C2-N4-C5-C6 -83°; C5-C6-N7-O8 -65°; C6-N7-O8-H30 -125°; C6-C9-O10-C11 147° | 5.57 |

FC(F)(Cl)[C@@H]1CCOc2cc(CCS)ccc21:

| conformer | shape | energy above the lowest (kcal/mol) |
| --- | --- | --- |
| 1 | F1-C2-C5-C6 64°; C10-C11-C12-C13 -75°; C11-C12-C13-S14 -66°; C12-C13-S14-H28 61° | 0.00 |
| 2 | F1-C2-C5-C6 64°; C10-C11-C12-C13 73°; C11-C12-C13-S14 66°; C12-C13-S14-H28 -60° | 0.07 |
| 3 | F1-C2-C5-C6 -49°; C10-C11-C12-C13 105°; C11-C12-C13-S14 -66°; C12-C13-S14-H28 59° | 0.22 |
| 4 | F1-C2-C5-C6 64°; C10-C11-C12-C13 88°; C11-C12-C13-S14 178°; C12-C13-S14-H28 63° | 0.62 |
| 5 | F1-C2-C5-C6 -49°; C10-C11-C12-C13 -76°; C11-C12-C13-S14 -66°; C12-C13-S14-H28 60° | 0.73 |